Computed bond dissociation enthalpies of O=CC1=CCC1 (isolated molecules, 298.15 K, ±1.8 kJ/mol)

{"bond": "C-H", "radicals_formed": "O=CC1=C[CH]C1 + [H]", "bond_dissociation_enthalpy_kj_per_mol": 363}
{"bond": "C-H", "radicals_formed": "O=[C]C1=CCC1 + [H]", "bond_dissociation_enthalpy_kj_per_mol": 377}
{"bond": "C-H", "radicals_formed": "O=CC1=CC[CH]1 + [H]", "bond_dissociation_enthalpy_kj_per_mol": 392}
{"bond": "C-C", "radicals_formed": "[CH]=O + [C]1=CCC1", "bond_dissociation_enthalpy_kj_per_mol": 413}
{"bond": "C-H", "radicals_formed": "O=CC1=[C]CC1 + [H]", "bond_dissociation_enthalpy_kj_per_mol": 467}